Bonds broken and formed, calculated (isolated molecules, 298.15 K, bond dissociation enthalpies in kcal/mol, machine-learned potential, ±0.5 kcal/mol):

CC(=O)CC(=O)N(C)CCl + hydrogen peroxide, OO → CC(=O)CC(=O)N(C)C(O)Cl + water, O; broken C-H in CC(=O)CC(=O)N(C)CCl 96.8, O-O in hydrogen peroxide, OO 50.1; formed C-O in CC(=O)CC(=O)N(C)C(O)Cl 96.9, H-O in water, O 118.6; ΔH 146.9 - 215.5 = -68.6 kcal/mol